## Enthalpies of homolysis (calculated, gas phase, 298.15 K, ±2 kJ/mol)

### Oc1cc(S)ccc1F

| bond | radicals formed | enthalpy of homolysis (kJ/mol) |
| --- | --- | --- |
| S-H | Oc1cc([S])ccc1F + hydrogen atom ([H]) | 334.6 |
| C-S | Oc1c[c]ccc1F + sulfanyl radical ([SH]) | 366.5 |
| O-H | [O]c1cc(S)ccc1F + hydrogen atom ([H]) | 370.3 |
| C-O | hydroxyl radical ([OH]) + Fc1[c]cc(S)cc1 | 473.8 |
| C-H | Oc1cc(S)[c]cc1F + hydrogen atom ([H]) | 477.3 |
| C-H | Oc1cc(S)c[c]c1F + hydrogen atom ([H]) | 481.6 |
| C-H | Oc1[c]c(S)ccc1F + hydrogen atom ([H]) | 481.6 |
| C-F | Oc1[c]ccc(S)c1 + fluorine atom ([F]) | 528.1 |

### COC(=O)c1cnccc1C(C)(C)C

| bond | radicals formed | enthalpy of homolysis (kJ/mol) |
| --- | --- | --- |
| C-C | COC(=O)c1cnccc1[C](C)C + methyl radical ([CH3]) | 311.9 |
| C-O | methyl radical ([CH3]) + CC(C)(C)c1ccncc1C([O])=O | 362.1 |
| C-C | COC(=O)c1[c]ccnc1 + tert-butyl radical (C[C](C)C) | 391.9 |
| C-O | methoxy radical (C[O]) + CC(C)(C)c1ccncc1[C]=O | 402.7 |
| C-H | [CH2]OC(=O)c1cnccc1C(C)(C)C + hydrogen atom ([H]) | 416.3 |
| C-C | CO[C]=O + CC(C)(C)c1[c]cncc1 | 418.8 |
| C-H | [CH2]C(C)(C)c1ccncc1C(=O)OC + hydrogen atom ([H]) | 422.7 |
| C-H | COC(=O)c1cn[c]cc1C(C)(C)C + hydrogen atom ([H]) | 450.3 |
| C-H | COC(=O)c1[c]nccc1C(C)(C)C + hydrogen atom ([H]) | 450.8 |
| C-H | COC(=O)c1cnc[c]c1C(C)(C)C + hydrogen atom ([H]) | 465.4 |

### C#Cc1cc(Cl)on1

| bond | radicals formed | enthalpy of homolysis (kJ/mol) |
| --- | --- | --- |
| C-Cl | C#Cc1c[c]on1 + chlorine atom ([Cl]) | 415.3 |
| C-H | C#Cc1[c]c(Cl)on1 + hydrogen atom ([H]) | 515.6 |
| C-H | [C]#Cc1cc(Cl)on1 + hydrogen atom ([H]) | 561.9 |
| C-C | [C]#C + Clc1c[c]no1 | 590.7 |

### CC1CN(c2ccccc2)CCO1

| bond | radicals formed | enthalpy of homolysis (kJ/mol) |
| --- | --- | --- |
| C-C | methyl radical ([CH3]) + [CH]1CN(c2ccccc2)CCO1 | 376.5 |
| C-H | CC1CN(c2ccccc2)[CH]CO1 + hydrogen atom ([H]) | 382.1 |
| C-H | CC1[CH]N(c2ccccc2)CCO1 + hydrogen atom ([H]) | 393.7 |
| C-N | CC1C[N]CCO1 + phenyl radical ([c]1ccccc1) | 398.3 |
| C-H | C[C]1CN(c2ccccc2)CCO1 + hydrogen atom ([H]) | 401.9 |
| C-H | CC1CN(c2ccccc2)C[CH]O1 + hydrogen atom ([H]) | 406.6 |
| C-H | [CH2]C1CN(c2ccccc2)CCO1 + hydrogen atom ([H]) | 430.8 |
| C-H | CC1CN(c2[c]cccc2)CCO1 + hydrogen atom ([H]) | 465.6 |
| C-H | CC1CN(c2c[c]ccc2)CCO1 + hydrogen atom ([H]) | 469.3 |
| C-H | CC1CN(c2cc[c]cc2)CCO1 + hydrogen atom ([H]) | 474.9 |

### OCc1cccc(CCS)c1

| bond | radicals formed | enthalpy of homolysis (kJ/mol) |
| --- | --- | --- |
| C-C | [CH2]c1cccc(CO)c1 + [CH2]S | 302.1 |
| C-S | [CH2]Cc1cccc(CO)c1 + sulfanyl radical ([SH]) | 317.4 |
| C-O | hydroxyl radical ([OH]) + [CH2]c1cccc(CCS)c1 | 340.1 |
| C-H | O[CH]c1cccc(CCS)c1 + hydrogen atom ([H]) | 347.5 |
| S-H | OCc1cccc(CC[S])c1 + hydrogen atom ([H]) | 367.4 |
| C-H | OCc1cccc([CH]CS)c1 + hydrogen atom ([H]) | 367.6 |
| C-H | OCc1cccc(C[CH]S)c1 + hydrogen atom ([H]) | 393.1 |
| C-C | [CH2]O + SCCc1c[c]ccc1 | 414.6 |
| C-C | OCc1c[c]ccc1 + [CH2]CS | 429.2 |
| O-H | [O]Cc1cccc(CCS)c1 + hydrogen atom ([H]) | 439.8 |
| C-H | OCc1c[c]cc(CCS)c1 + hydrogen atom ([H]) | 471.2 |
| C-H | OCc1cc[c]c(CCS)c1 + hydrogen atom ([H]) | 471.7 |
| C-H | OCc1[c]ccc(CCS)c1 + hydrogen atom ([H]) | 472.6 |
| C-H | OCc1[c]c(CCS)ccc1 + hydrogen atom ([H]) | 473.2 |

### COP(=O)(CCC(C)C)OC

| bond | radicals formed | enthalpy of homolysis (kJ/mol) |
| --- | --- | --- |
| C-C | [CH2]CP(=O)(OC)OC + isopropyl radical (C[CH]C) | 364.4 |
| C-C | C[CH]CCP(=O)(OC)OC + methyl radical ([CH3]) | 369.5 |
| C-O | methyl radical ([CH3]) + COP([O])(=O)CCC(C)C | 374.5 |
| C-C | [CH2]P(=O)(OC)OC + [CH2]C(C)C | 376.0 |
| C-P | CO[P](=O)OC + [CH2]CC(C)C | 384.5 |
| C-H | COP(=O)(CC[C](C)C)OC + hydrogen atom ([H]) | 406.2 |
| C-H | COP(=O)([CH]CC(C)C)OC + hydrogen atom ([H]) | 411.4 |
| C-H | COP(=O)(C[CH]C(C)C)OC + hydrogen atom ([H]) | 411.6 |
| C-H | [CH2]OP(=O)(CCC(C)C)OC + hydrogen atom ([H]) | 411.9 |
| C-H | [CH2]C(C)CCP(=O)(OC)OC + hydrogen atom ([H]) | 426.2 |
| O-P | methoxy radical (C[O]) + CO[P](=O)CCC(C)C | 457.9 |

### N#CC=Cc1c(F)nc(CCCC2CCC2F)c2[nH]cnc12

| bond | radicals formed | enthalpy of homolysis (kJ/mol) |
| --- | --- | --- |
| C-C | [CH2]c1nc(F)c(C=CC#N)c2nc[nH]c12 + [CH2]CC1CCC1F | 335.8 |
| C-H | N#CC=Cc1c(F)nc([CH]CCC2CCC2F)c2[nH]cnc12 + hydrogen atom ([H]) | 369.2 |
| C-C | [CH2]Cc1nc(F)c(C=CC#N)c2nc[nH]c12 + [CH2]C1CCC1F | 389.5 |
| C-C | [CH2]CCc1nc(F)c(C=CC#N)c2nc[nH]c12 + FC1[CH]CC1 | 402.4 |
| C-H | N#CC=Cc1c(F)nc(CCC[C]2CCC2F)c2[nH]cnc12 + hydrogen atom ([H]) | 410.7 |
| C-H | N#CC=Cc1c(F)nc(CC[CH]C2CCC2F)c2[nH]cnc12 + hydrogen atom ([H]) | 413.9 |
| C-H | N#CC=Cc1c(F)nc(C[CH]CC2CCC2F)c2[nH]cnc12 + hydrogen atom ([H]) | 414.6 |
| C-H | N#CC=Cc1c(F)nc(CCCC2CC[C]2F)c2[nH]cnc12 + hydrogen atom ([H]) | 423.8 |
| C-H | N#CC=Cc1c(F)nc(CCCC2[CH]CC2F)c2[nH]cnc12 + hydrogen atom ([H]) | 425.4 |
| C-H | N#CC=Cc1c(F)nc(CCCC2C[CH]C2F)c2[nH]cnc12 + hydrogen atom ([H]) | 425.6 |
| N-H | N#CC=Cc1c(F)nc(CCCC2CCC2F)c2c1N=C[N]2 + hydrogen atom ([H]) | 431.2 |
| C-C | N#CC=Cc1c(F)n[c]c2[nH]cnc12 + [CH2]CCC1CCC1F | 446.1 |
| C-H | N#C[C]=Cc1c(F)nc(CCCC2CCC2F)c2[nH]cnc12 + hydrogen atom ([H]) | 453.4 |
| C-H | N#CC=[C]c1c(F)nc(CCCC2CCC2F)c2[nH]cnc12 + hydrogen atom ([H]) | 469.3 |
| C-H | N#CC=Cc1c(F)nc(CCCC2CCC2F)c2[nH][c]nc12 + hydrogen atom ([H]) | 488.7 |
| C-F | N#CC=Cc1c(F)nc(CCCC2[CH]CC2)c2[nH]cnc12 + fluorine atom ([F]) | 501.3 |
| C-F | N#CC=Cc1[c]nc(CCCC2CCC2F)c2[nH]cnc12 + fluorine atom ([F]) | 524.6 |
| C-C | [CH]=CC#N + Fc1[c]c2nc[nH]c2c(CCCC2CCC2F)n1 | 528.8 |
| C-C | [C]#N + [CH]=Cc1c(F)nc(CCCC2CCC2F)c2[nH]cnc12 | 564.0 |

### C=C(C)c1cc(S(C)(=O)=O)[nH]n1

| bond | radicals formed | enthalpy of homolysis (kJ/mol) |
| --- | --- | --- |
| C-S | C=C(C)c1cc([S](=O)=O)[nH]n1 + methyl radical ([CH3]) | 306.3 |
| C-S | C=C(C)c1c[c][nH]n1 + C[S](=O)=O | 364.6 |
| C-H | [CH2]C(=C)c1cc(S(C)(=O)=O)[nH]n1 + hydrogen atom ([H]) | 374.8 |
| C-C | C=[C]c1cc(S(C)(=O)=O)[nH]n1 + methyl radical ([CH3]) | 416.3 |
| N-H | C=C(C)C1=N[N]C(S(C)(=O)=O)=C1 + hydrogen atom ([H]) | 426.3 |
| C-H | [CH2]S(=O)(=O)c1cc(C(=C)C)n[nH]1 + hydrogen atom ([H]) | 435.7 |
| C-H | [CH]=C(C)c1cc(S(C)(=O)=O)[nH]n1 + hydrogen atom ([H]) | 469.5 |
| C-C | C=[C]C + CS(=O)(=O)c1c[c]n[nH]1 | 505.6 |
| C-H | C=C(C)c1[c]c(S(C)(=O)=O)[nH]n1 + hydrogen atom ([H]) | 507.1 |